Isomers (computed, isolated molecules, 298.15 K)

C8H6Cl2 (±0.2 kcal/mol):

isomer: ΔH relative to the lowest isomer listed (kcal/mol)
Cl/C=C\c1ccc(Cl)cc1: 0.8
Cl/C=C/c1ccc(Cl)cc1: 0.0

C11H17N5O2 (±0.3 kcal/mol):

c1nnc(O[C@@H]2CC[C@@]34NCN[C@H]3NCC[C@H]24)o1: 29.8
c1nnc(O[C@@H]2CC[C@@]34NCN[C@H]3NCC[C@@H]24)o1: 2.7
c1nnc(O[C@@H]2CC[C@@]34NCN[C@@H]3NCC[C@H]24)o1: 0.1
c1nnc(O[C@@H]2CC[C@@]34NCN[C@@H]3NCC[C@@H]24)o1: 0.0

C7H10N2 (±0.19 kcal/mol):

CC#C/N=C\C=C/CN: 3.2
CC#C/N=C/C=C\CN: 2.3
CC#C/N=C\C=C\CN: 0.7
CC#C/N=C/C=C/CN: 0.0

C9H9FO2 (±0.5 kcal/mol):

O=C(CF)OCc1ccccc1: 8.1
COC(=O)c1c(C)cccc1F: 3.7
CC(=O)OCc1ccc(F)cc1: 0.0